Electron affinities of radicals, calculated (isolated molecules, 298.15 K, from a machine-learned potential, ±0.02 eV):

radical,anion,electron affinity (eV)
CC(C)CN(C)C(=O)[CH]N,CC(C)CN(C)C(=O)[CH-]N,0.911
CC(C)CN(C)C(=O)CC[NH],CC(C)CN(C)C(=O)CC[NH-],1.096
CC(C)CN(C)C(=O)[CH]O,CC(C)CN(C)C(=O)[CH-]O,1.106
CC(C)CN(C)C(=O)C[NH],CC(C)CN(C)C(=O)C[NH-],1.164
CC(C)CN(C)C(=O)[CH]CN,CC(C)CN(C)C(=O)[CH-]CN,1.624
CC(C)CN(C)C(=O)[CH]CO,CC(C)CN(C)C(=O)[CH-]CO,1.817
CC(C)CN(C)C(=O)CC[O],CC(C)CN(C)C(=O)CC[O-],2.301
[CH2]S(=O)(=O)CC(=O)N(C)CC(C)C,[CH2-]S(=O)(=O)CC(=O)N(C)CC(C)C,2.416
CC(C)CN(C)C(=O)C[O],CC(C)CN(C)C(=O)C[O-],2.423
CC(C)CN(C)C(=O)[CH]S(C)(=O)=O,CC(C)CN(C)C(=O)[CH-]S(C)(=O)=O,2.872